**Tautomeric equilibria (calculated, isolated molecules, 298.15 K, machine-learned potential, ±3 kJ/mol)**

| tautomer A | tautomer B | ΔH (A to B) (kJ/mol) | ΔG (A to B) (kJ/mol) |
| --- | --- | --- | --- |
| CC(=O)OC1CCC(=O)C(S(C)(=O)=O)C1 | CC(=O)OC1CCC(O)=C(S(C)(=O)=O)C1 | 9.2 | 7.8 |
| CC(=O)OC1CCC(=O)C(S(C)(=O)=O)C1 | C=C(O)OC1CCC(O)=C(S(C)(=O)=O)C1 | 121.4 | 122.9 |
| CC(=O)OC1CCC(=O)C(S(C)(=O)=O)C1 | CC(=O)OC1CC=C(O)C(S(C)(=O)=O)C1 | 32.2 | 29.9 |
| CC(=O)OC1CCC(=O)C(S(C)(=O)=O)C1 | C=C(O)OC1CC=C(O)C(S(C)(=O)=O)C1 | 142.4 | 143.3 |